Proton affinities (calculated, gas phase, 298.15 K, ±0.5 kcal/mol)

CS(=O)(=O)c1cccc(CC2CO2)c1

| ion formed | atom | proton affinity (kcal/mol) |
| --- | --- | --- |
| CS(=O)(=[OH+])c1cccc(CC2CO2)c1 | O | 202.1 |
| CS(=O)(=O)c1cccc(CC2C[OH+]2)c1 | O | 196.2 |

C#CC1CC(F)OC1=O

| ion formed | atom | proton affinity (kcal/mol) |
| --- | --- | --- |
| C#CC1CC(F)OC1=[OH+] | O | 190.8 |

COC(CC(C)C)OC

| ion formed | atom | proton affinity (kcal/mol) |
| --- | --- | --- |
| COC(CC(C)C)[OH+]C | O | 200.5 |